Electron affinities of radicals (calculated, gas phase, 298.15 K, ±0.5 kcal/mol)

radical: anion | electron affinity (kcal/mol)
[CH2]S(=O)(=O)CCCCCCc1ccccc1: [CH2-]S(=O)(=O)CCCCCCc1ccccc1 | 54.8
CS(=O)(=O)[CH]CCCCCc1ccccc1: CS(=O)(=O)[CH-]CCCCCc1ccccc1 | 49.4
[CH2]S(=O)(=O)CCCCCF: [CH2-]S(=O)(=O)CCCCCF | 54.6
CS(=O)(=O)[CH]CCCCF: CS(=O)(=O)[CH-]CCCCF | 48.9
CSCCCC[CH]C#N: CSCCCC[CH-]C#N | 36.0
CSCCCC[CH]C(C)=O: CSCCCC[CH-]C(C)=O | 48.0
[CH2]C(=O)CCCCCSC: [CH2-]C(=O)CCCCCSC | 48.2
CSCCCC[CH]C=O: CSCCCC[CH-]C=O | 43.4